# Heats of reaction (calculated, gas phase, 298.15 K, ±0.4 to 0.9 kcal/mol)

reaction	type	reaction enthalpy (kcal/mol)
FC(F)(F)c1ccc(C2CCO2)cc1 + chlorine, ClCl = FC(F)(F)c1ccc(C2CCO2)c(Cl)c1 + hydrogen chloride, Cl	chlorination of the aromatic ring	-29.5
FC(F)(F)c1ccc(C2CCO2)cc1 + chlorine, ClCl = FC(F)(F)c1ccc(C2CCO2)cc1Cl + hydrogen chloride, Cl	chlorination of the aromatic ring	-26.2
FC(F)(F)c1ccc(C2CCO2)cc1 + methane, C = Cc1ccc(C2CCO2)cc1 + fluoroform, FC(F)F	exchange of groups with methane	5.6
FC(F)(F)c1ccc(C2CCO2)cc1 + chlorine, ClCl = FC(F)(F)c1ccc(C2OCC2Cl)cc1 + hydrogen chloride, Cl	chlorination of a saturated carbon	-29.8
FC(F)(F)c1ccc(C2CCO2)cc1 + chlorine, ClCl = FC(F)(F)c1ccc(C2(Cl)CCO2)cc1 + hydrogen chloride, Cl	chlorination of a saturated carbon	-33.7
FC(F)(F)c1ccc(C2CCO2)cc1 + nitric acid, O[N+](=O)[O-] = O=[N+]([O-])c1cc(C(F)(F)F)ccc1C1CCO1 + water, O	nitration of the aromatic ring with nitric acid	-27.9
FC(F)(F)c1ccc(C2CCO2)cc1 + nitric acid, O[N+](=O)[O-] = O=[N+]([O-])c1cc(C2CCO2)ccc1C(F)(F)F + water, O	nitration of the aromatic ring with nitric acid	-22.2
FC(F)C1CCO1 + methane, C = CC1CCO1 + FCF	exchange of groups with methane	6.6
FC(F)C1CCO1 + chlorine, ClCl = FC(F)(Cl)C1CCO1 + hydrogen chloride, Cl	chlorination of a saturated carbon	-30.0
FC(F)C1CCO1 + chlorine, ClCl = FC(F)C1(Cl)CCO1 + hydrogen chloride, Cl	chlorination of a saturated carbon	-32.4
N#CC1CCO1 + water, O = NC(=O)C1CCO1	addition of water to the C≡N bond	-23.3
N#CC1CCO1 + chlorine, ClCl = N#CC1(Cl)CCO1 + hydrogen chloride, Cl	chlorination of a saturated carbon	-29.4
N#CC1CCO1 + chlorine, ClCl = N#CC1OCC1Cl + hydrogen chloride, Cl	chlorination of a saturated carbon	-27.8
N#CC1CCO1 + methane, C = hydrogen cyanide, C#N + CC1CCO1	exchange of groups with methane	3.4
Nc1ccc(C2CCO2)cc1 + chlorine, ClCl = Nc1ccc(C2OCC2Cl)cc1 + hydrogen chloride, Cl	chlorination of a saturated carbon	-30.6
Nc1ccc(C2CCO2)cc1 + nitric acid, O[N+](=O)[O-] = Nc1ccc(C2CCO2)c([N+](=O)[O-])c1 + water, O	nitration of the aromatic ring with nitric acid	-30.2
Nc1ccc(C2CCO2)cc1 + chlorine, ClCl = Nc1ccc(C2CCO2)cc1Cl + hydrogen chloride, Cl	chlorination of the aromatic ring	-30.6
Nc1ccc(C2CCO2)cc1 + chlorine, ClCl = Nc1ccc(C2(Cl)CCO2)cc1 + hydrogen chloride, Cl	chlorination of a saturated carbon	-34.5
Nc1ccc(C2CCO2)cc1 + nitric acid, O[N+](=O)[O-] = Nc1ccc(C2CCO2)cc1[N+](=O)[O-] + water, O	nitration of the aromatic ring with nitric acid	-32.7
Nc1ccc(C2CCO2)cc1 + chlorine, ClCl = Nc1ccc(C2CCO2)c(Cl)c1 + hydrogen chloride, Cl	chlorination of the aromatic ring	-30.3
O=C(O)CC1CCO1 + chlorine, ClCl = O=C(O)CC1(Cl)CCO1 + hydrogen chloride, Cl	chlorination of a saturated carbon	-34.6
O=C(O)CC1CCO1 = CC1CCO1 + carbon dioxide, O=C=O	loss of carbon dioxide	-7.4
O=C(O)CC1CCO1 + methanol, CO = COC(=O)CC1CCO1 + water, O	esterification with methanol	-5.1
O=C(O)CC1CCO1 + methane, C = acetic acid, CC(=O)O + CC1CCO1	exchange of groups with methane	1.7
O=C(O)CC1CCO1 + chlorine, ClCl = O=C(O)CC1OCC1Cl + hydrogen chloride, Cl	chlorination of a saturated carbon	-29.8
O=C(O)CC1CCO1 + methylamine, CN = CNC(=O)CC1CCO1 + water, O	condensation of the acid with methylamine	-8.6
O=C(O)CC1CCO1 + methane, C = CCC1CCO1 + formic acid, O=CO	exchange of groups with methane	8.9
O=CC1CCO1 + chlorine, ClCl = O=CC1OCC1Cl + hydrogen chloride, Cl	chlorination of a saturated carbon	-28.3
O=CC1CCO1 + hydrogen peroxide, OO = O=C(O)C1CCO1 + water, O	oxidation of the C(=O)-H group with hydrogen peroxide	-88.8
O=CC1CCO1 + hydroxylamine, NO = ON=CC1CCO1 + water, O	oxime formation	-14.0
O=CC1CCO1 + chlorine, ClCl = O=CC1CC(Cl)O1 + hydrogen chloride, Cl	chlorination of a saturated carbon	-33.5
O=CC1CCO1 + hydrogen, [H][H] = OCC1CCO1	hydrogenation of the C=O bond	-21.9
O=CC1CCO1 + methane, C = formaldehyde, C=O + CC1CCO1	exchange of groups with methane	7.0
O=CC1CCO1 + water, O = OC(O)C1CCO1	hydration of the carbonyl group	-10.9
O=CC1CCO1 + methanol, CO = COC(O)C1CCO1	addition of methanol to the carbonyl group	-15.5
OB(O)C1CCO1 + chlorine, ClCl = OB(O)C1OCC1Cl + hydrogen chloride, Cl	chlorination of a saturated carbon	-29.8
OB(O)C1CCO1 + chlorine, ClCl = OB(O)C1(Cl)CCO1 + hydrogen chloride, Cl	chlorination of a saturated carbon	-33.8
OCC1CCO1 + chlorine, ClCl = OCC1OCC1Cl + hydrogen chloride, Cl	chlorination of a saturated carbon	-27.9
OCC1CCO1 + methane, C = CC1CCO1 + methanol, CO	exchange of groups with methane	7.2
OCC1CCO1 = C=C1CCO1 + water, O	loss of water	6.1
OCC1CCO1 = O=CC1CCO1 + hydrogen, [H][H]	loss of hydrogen from the alcohol	21.9
OCC1CCO1 + chlorine, ClCl = OCC1CC(Cl)O1 + hydrogen chloride, Cl	chlorination of a saturated carbon	-34.3